Heats of reaction (computed, gas phase, 298.15 K, machine-learned potential, ±3 kJ/mol)

reaction: heat of reaction (kJ/mol)
- N#CCC(NCl)C(=O)O + ClCl (chlorine) = N#CC(Cl)C(NCl)C(=O)O + Cl (hydrogen chloride): -89.6
- N#CCC(NCl)C(=O)O + CN (methylamine) = CNC(=O)C(CC#N)NCl + O (water): -50.1